Reaction energies (calculated, gas phase, 298.15 K, ±0.02 eV):

reaction: heat of reaction (eV)
ethyl nitrate, CCO[N+](=O)[O-] + chlorine, ClCl ⇌ O=[N+]([O-])OCCCl + hydrogen chloride, Cl: -1.114
CN(C)CO[N+](=O)[O-] + chlorine, ClCl ⇌ CN(CCl)CO[N+](=O)[O-] + hydrogen chloride, Cl: -1.388